# Computed tautomers (gas phase, 298.15 K, ±2 kJ/mol)

tautomer A: tautomer B | ΔH (A to B) (kJ/mol) | ΔG (A to B) (kJ/mol) | B at equilibrium (%)
- CC(O)=Nc1cccc(NC(O)=CBr)c1: CC(=O)Nc1cccc(NC(=O)CBr)c1 | -139 | -142 | >99
- C=C(O)Nc1cccc(N=C(O)CBr)c1: CC(=O)Nc1cccc(NC(=O)CBr)c1 | -156 | -159 | >99
- CC(=O)Nc1cccc(NC(O)=CBr)c1: CC(=O)Nc1cccc(NC(=O)CBr)c1 | -97 | -98 | >99
- C=C(O)Nc1cccc(NC(=O)CBr)c1: CC(=O)Nc1cccc(NC(=O)CBr)c1 | -103 | -105 | >99
- C#CCC(=C=O)C=C(C)O: C#CCC(=C=O)CC(C)=O | -35 | -36 | >99
- C#CCC(=C=O)CC(=C)O: C#CCC(=C=O)CC(C)=O | -48 | -51 | >99
- CN(C)c1ccc2[nH]c(CN)nc2c1: CN(C)c1ccc2nc(CN)[nH]c2c1 | -1 | -1 | 60
- O=Cc1cccc(C(O)=CC(F)(F)F)c1: O=Cc1cccc(C(=O)CC(F)(F)F)c1 | -36 | -36 | >99
- C#CCC(O)=C1CC1: C#CCC(=O)C1CC1 | -95 | -95 | >99
- C#CC=C(O)C1CC1: C#CCC(=O)C1CC1 | -25 | -26 | >99
- C#Cc1cc(C(C)C)[nH]n1: C#Cc1cc(C(C)C)n[nH]1 | -5 | -5 | 89
- C=C(O)Oc1ncc(C(F)(F)F)cn1: CC(=O)Oc1ncc(C(F)(F)F)cn1 | -89 | -93 | >99
- CSCC=CC(O)=CS: CSCC=CC(=O)CS | -17 | -19 | >99
- CSCC=CC(O)C=S: CSCC=CC(=O)CS | -69 | -70 | >99